## Calculated reaction enthalpies from bond strengths (gas phase, 298.15 K, bond dissociation enthalpies in kcal/mol, machine-learned potential, ±0.4 kcal/mol)

BCC#CC + N → BCN + C#CC; broken C-C in BCC#CC 117.1, N-H in N 107.2; formed C-N in BCN 75.3, C-H in C#CC 133.4; ΔH 224.3 - 208.7 = 15.6 kcal/mol